# Bond lengths and angles, computed (isolated molecules, atoms numbered as in the SMILES, hydrogens last)

## C[C@H]1N[C@H](O)[C@H](CCN)[C@]1(OCN)C(C)(C)C#N

| bond | length (Å) |
| --- | --- |
| C1-C2 | 1.522 |
| C2-N3 | 1.469 |
| N3-C4 | 1.460 |
| C4-O5 | 1.388 |
| C4-C6 | 1.538 |
| C6-C7 | 1.540 |
| C7-C8 | 1.534 |
| C8-N9 | 1.472 |
| C6-C10 | 1.549 |
| C10-O11 | 1.434 |
| O11-C12 | 1.435 |
| C12-N13 | 1.425 |
| C10-C14 | 1.565 |
| C14-C15 | 1.539 |
| C14-C16 | 1.535 |
| C14-C17 | 1.472 |
| C17#N18 | 1.157 |
| C10-C2 | 1.558 |
| C1-H19 | 1.087 |
| C1-H20 | 1.091 |
| C1-H21 | 1.087 |
| C2-H22 | 1.096 |
| N3-H23 | 1.010 |
| C4-H24 | 1.095 |
| O5-H25 | 0.983 |
| C6-H26 | 1.089 |
| C7-H27 | 1.093 |
| C7-H28 | 1.089 |
| C8-H29 | 1.085 |
| C8-H30 | 1.091 |
| N9-H31 | 1.012 |
| N9-H32 | 1.011 |
| C12-H33 | 1.090 |
| C12-H34 | 1.088 |
| N13-H35 | 1.011 |
| N13-H36 | 1.010 |
| C15-H37 | 1.087 |
| C15-H38 | 1.089 |
| C15-H39 | 1.087 |
| C16-H40 | 1.088 |
| C16-H41 | 1.089 |
| C16-H42 | 1.088 |

| angle | value (degrees) |
| --- | --- |
| C1-C2-N3 | 110.9 |
| C1-C2-C10 | 116.0 |
| N3-C2-C10 | 104.8 |
| C2-N3-C4 | 109.6 |
| N3-C4-O5 | 112.6 |
| N3-C4-C6 | 102.0 |
| O5-C4-C6 | 116.2 |
| C4-C6-C7 | 113.6 |
| C4-C6-C10 | 100.6 |
| C7-C6-C10 | 119.0 |
| C6-C7-C8 | 120.1 |
| C7-C8-N9 | 110.5 |
| C6-C10-O11 | 110.7 |
| C6-C10-C14 | 117.1 |

## C=CCC/C=N\C

| bond | length (Å) |
| --- | --- |
| C1=C2 | 1.332 |
| C2-C3 | 1.500 |
| C3-C4 | 1.521 |
| C4-C5 | 1.507 |
| C5=N6 | 1.271 |
| N6-C7 | 1.457 |
| C1-H8 | 1.081 |
| C1-H9 | 1.080 |
| C2-H10 | 1.085 |
| C3-H11 | 1.093 |
| C3-H12 | 1.095 |
| C4-H13 | 1.094 |
| C4-H14 | 1.092 |
| C5-H15 | 1.089 |
| C7-H16 | 1.093 |
| C7-H17 | 1.086 |
| C7-H18 | 1.093 |

| angle | value (degrees) |
| --- | --- |
| C1-C2-C3 | 126.1 |
| C2-C3-C4 | 114.9 |
| C3-C4-C5 | 112.7 |
| C4-C5-N6 | 127.1 |
| C5-N6-C7 | 117.0 |

## CSC/C=C/CNC(C)=O

| bond | length (Å) |
| --- | --- |
| C1-S2 | 1.802 |
| S2-C3 | 1.815 |
| C3-C4 | 1.489 |
| C4=C5 | 1.331 |
| C5-C6 | 1.503 |
| C6-N7 | 1.445 |
| N7-C8 | 1.361 |
| C8-C9 | 1.508 |
| C8=O10 | 1.219 |
| C1-H11 | 1.089 |
| C1-H12 | 1.087 |
| C1-H13 | 1.088 |
| C3-H14 | 1.090 |
| C3-H15 | 1.090 |
| C4-H16 | 1.084 |
| C5-H17 | 1.085 |
| C6-H18 | 1.090 |
| C6-H19 | 1.090 |
| N7-H20 | 1.003 |
| C9-H21 | 1.088 |
| C9-H22 | 1.088 |
| C9-H23 | 1.087 |

| angle | value (degrees) |
| --- | --- |
| C1-S2-C3 | 99.7 |
| S2-C3-C4 | 111.1 |
| C3-C4-C5 | 123.8 |
| C4-C5-C6 | 125.2 |
| C5-C6-N7 | 114.3 |
| C6-N7-C8 | 120.4 |
| N7-C8-C9 | 115.9 |
| N7-C8-O10 | 121.9 |
| C9-C8-O10 | 122.2 |

## O=CC(=O)CCC(=O)Cc1ccccc1

| bond | length (Å) |
| --- | --- |
| O1=C2 | 1.204 |
| C2-C3 | 1.522 |
| C3=O4 | 1.211 |
| C3-C5 | 1.506 |
| C5-C6 | 1.518 |
| C6-C7 | 1.511 |
| C7=O8 | 1.213 |
| C7-C9 | 1.514 |
| C9-C10 | 1.511 |
| C10:C11 | 1.393 |
| C11:C12 | 1.392 |
| C12:C13 | 1.389 |
| C13:C14 | 1.392 |
| C14:C15 | 1.389 |
| C15:C10 | 1.396 |
| C2-H16 | 1.101 |
| C5-H17 | 1.088 |
| C5-H18 | 1.091 |
| C6-H19 | 1.091 |
| C6-H20 | 1.093 |
| C9-H21 | 1.090 |
| C9-H22 | 1.088 |
| C11-H23 | 1.083 |
| C12-H24 | 1.081 |
| C13-H25 | 1.081 |
| C14-H26 | 1.081 |
| C15-H27 | 1.083 |

| angle | value (degrees) |
| --- | --- |
| O1-C2-C3 | 123.0 |
| C2-C3-O4 | 117.9 |
| C2-C3-C5 | 118.4 |
| O4-C3-C5 | 123.6 |
| C3-C5-C6 | 110.1 |
| C5-C6-C7 | 110.8 |
| C6-C7-O8 | 121.2 |
| C6-C7-C9 | 117.0 |
| O8-C7-C9 | 121.8 |
| C7-C9-C10 | 109.3 |
| C9-C10-C11 | 121.2 |
| C9-C10-C15 | 119.7 |
| C11-C10-C15 | 119.1 |
| C10-C11-C12 | 120.6 |

## CS(=O)(=O)[C@H]1CC[C@@H]2CC[C@H]2C1

| bond | length (Å) |
| --- | --- |
| C1-S2 | 1.769 |
| S2=O3 | 1.436 |
| S2=O4 | 1.436 |
| S2-C5 | 1.789 |
| C5-C6 | 1.544 |
| C6-C7 | 1.539 |
| C7-C8 | 1.508 |
| C8-C9 | 1.543 |
| C9-C10 | 1.559 |
| C10-C11 | 1.543 |
| C11-C12 | 1.511 |
| C12-C5 | 1.541 |
| C11-C8 | 1.524 |
| C1-H13 | 1.088 |
| C1-H14 | 1.087 |
| C1-H15 | 1.085 |
| C5-H16 | 1.094 |
| C6-H17 | 1.089 |
| C6-H18 | 1.093 |
| C7-H19 | 1.091 |
| C7-H20 | 1.093 |
| C8-H21 | 1.096 |
| C9-H22 | 1.090 |
| C9-H23 | 1.087 |
| C10-H24 | 1.090 |
| C10-H25 | 1.087 |
| C11-H26 | 1.097 |
| C12-H27 | 1.092 |
| C12-H28 | 1.091 |

| angle | value (degrees) |
| --- | --- |
| C1-S2-O3 | 107.2 |
| C1-S2-O4 | 107.8 |
| C1-S2-C5 | 104.8 |
| O3-S2-O4 | 119.7 |
| O3-S2-C5 | 107.9 |
| O4-S2-C5 | 108.4 |
| S2-C5-C6 | 106.5 |
| S2-C5-C12 | 111.8 |
| C6-C5-C12 | 114.9 |
| C5-C6-C7 | 113.6 |
| C6-C7-C8 | 105.8 |
| C7-C8-C9 | 131.2 |
| C7-C8-C11 | 111.9 |
| C9-C8-C11 | 87.5 |

## CS(=O)(=O)[C@H]1CC[C@@H]2CC[C@@H]2C1

| bond | length (Å) |
| --- | --- |
| C1-S2 | 1.769 |
| S2=O3 | 1.436 |
| S2=O4 | 1.436 |
| S2-C5 | 1.786 |
| C5-C6 | 1.529 |
| C6-C7 | 1.524 |
| C7-C8 | 1.528 |
| C8-C9 | 1.547 |
| C9-C10 | 1.547 |
| C10-C11 | 1.546 |
| C11-C12 | 1.520 |
| C12-C5 | 1.525 |
| C11-C8 | 1.551 |
| C1-H13 | 1.088 |
| C1-H14 | 1.087 |
| C1-H15 | 1.085 |
| C5-H16 | 1.094 |
| C6-H17 | 1.093 |
| C6-H18 | 1.089 |
| C7-H19 | 1.094 |
| C7-H20 | 1.090 |
| C8-H21 | 1.090 |
| C9-H22 | 1.089 |
| C9-H23 | 1.089 |
| C10-H24 | 1.088 |
| C10-H25 | 1.090 |
| C11-H26 | 1.091 |
| C12-H27 | 1.093 |
| C12-H28 | 1.092 |

| angle | value (degrees) |
| --- | --- |
| C1-S2-O3 | 107.8 |
| C1-S2-O4 | 107.4 |
| C1-S2-C5 | 104.7 |
| O3-S2-O4 | 119.8 |
| O3-S2-C5 | 108.6 |
| O4-S2-C5 | 107.7 |
| S2-C5-C6 | 108.1 |
| S2-C5-C12 | 112.0 |
| C6-C5-C12 | 111.1 |
| C5-C6-C7 | 108.8 |
| C6-C7-C8 | 112.4 |
| C7-C8-C9 | 112.1 |
| C7-C8-C11 | 112.5 |
| C9-C8-C11 | 87.5 |